## Calculated geometry (isolated molecules, Å, at the energy minimum)

### Sc1cc(Cl)[nH]n1, C3H3ClN2S

10
C3H3ClN2S
C -0.911 -0.864 -0.415
S 1.296 2.297 0.131
N -0.029 -1.250 0.525
Cl -2.107 -1.927 -0.993
H -1.141 1.056 -1.460
C 0.470 0.755 0.081
C -0.632 0.439 -0.744
N 0.837 -0.264 0.849
H 0.035 -2.146 0.972
H 2.181 1.902 1.053

Rotational constants (GHz): 6.852, 0.892, 0.789

### O=C(O)C[N@@]1C[C@@H]1O, C4H7NO3

15
C4H7NO3
H -0.472 2.644 -1.002
H 1.371 -0.561 -1.432
O 0.677 -1.208 1.596
H -0.327 -0.978 -1.233
O -0.981 1.827 1.500
H -0.473 1.380 2.183
H -1.188 1.147 -1.792
O 1.383 -2.623 0.007
C 0.545 -0.544 -0.723
C 0.870 -1.455 0.436
C -0.955 1.008 0.392
H 1.526 -3.166 0.792
C -0.697 1.591 -0.935
N 0.328 0.797 -0.238
H -1.607 0.141 0.447

Rotational constants (GHz): 4.428, 1.341, 1.079